# Conformers of CP(C)C[C@](N)(O)c1ccc(N)cc1, calculated (isolated molecules, atoms numbered as in the SMILES, hydrogens last, machine-learned potential, ±0.4 kJ/mol)

| conformer | shape | ΔE (kJ/mol) |
| --- | --- | --- |
| 1 | C1-P2-C4-C5 93°; P2-C4-C5-N6 177°; C4-C5-N6-H23 -64°; C4-C5-O7-H25 -43°; C4-C5-C8-C9 -69° | 0.0 |
| 2 | C1-P2-C4-C5 157°; P2-C4-C5-N6 60°; C4-C5-N6-H23 177°; C4-C5-O7-H25 52°; C4-C5-C8-C9 101° | 6.0 |
| 3 | C1-P2-C4-C5 93°; P2-C4-C5-N6 -172°; C4-C5-N6-H23 179°; C4-C5-O7-H25 -173°; C4-C5-C8-C9 -83° | 8.1 |
| 4 | C1-P2-C4-C5 164°; P2-C4-C5-N6 59°; C4-C5-N6-H23 63°; C4-C5-O7-H25 56°; C4-C5-C8-C9 -66° | 9.6 |